**Conformers (computed, isolated molecules, atoms numbered as in the SMILES, hydrogens last, ±0.004 eV)**

CCCOc1cccc(C(C)C)c1

{"conformer": "1", "shape": "C1-C2-C3-O4 -63°; C2-C3-O4-C5 179°; C3-O4-C5-C6 -180°; C8-C9-C10-C11 -118°", "energy_above_the_lowest_ev": 0.000}
{"conformer": "2", "shape": "C1-C2-C3-O4 -63°; C2-C3-O4-C5 179°; C3-O4-C5-C6 0°; C8-C9-C10-C11 -118°", "energy_above_the_lowest_ev": 0.003}
{"conformer": "3", "shape": "C1-C2-C3-O4 -180°; C2-C3-O4-C5 -180°; C3-O4-C5-C6 0°; C8-C9-C10-C11 62°", "energy_above_the_lowest_ev": 0.008}
{"conformer": "4", "shape": "C1-C2-C3-O4 63°; C2-C3-O4-C5 -179°; C3-O4-C5-C6 179°; C8-C9-C10-C11 -62°", "energy_above_the_lowest_ev": 0.009}
{"conformer": "5", "shape": "C1-C2-C3-O4 180°; C2-C3-O4-C5 180°; C3-O4-C5-C6 0°; C8-C9-C10-C11 -118°", "energy_above_the_lowest_ev": 0.010}

CCCOc1cccc(C)c1

{"conformer": "1", "shape": "C1-C2-C3-O4 63°; C2-C3-O4-C5 -179°; C3-O4-C5-C6 -1°", "energy_above_the_lowest_ev": 0.000}
{"conformer": "2", "shape": "C1-C2-C3-O4 -63°; C2-C3-O4-C5 179°; C3-O4-C5-C6 -180°", "energy_above_the_lowest_ev": 0.003}
{"conformer": "3", "shape": "C1-C2-C3-O4 -180°; C2-C3-O4-C5 -180°; C3-O4-C5-C6 0°", "energy_above_the_lowest_ev": 0.007}
{"conformer": "4", "shape": "C1-C2-C3-O4 -180°; C2-C3-O4-C5 180°; C3-O4-C5-C6 179°", "energy_above_the_lowest_ev": 0.008}
{"conformer": "5", "shape": "C1-C2-C3-O4 -179°; C2-C3-O4-C5 180°; C3-O4-C5-C6 -180°", "energy_above_the_lowest_ev": 0.010}

CCCOc1cccc(F)c1

{"conformer": "1", "shape": "C1-C2-C3-O4 -63°; C2-C3-O4-C5 179°; C3-O4-C5-C6 -179°", "energy_above_the_lowest_ev": 0.000}
{"conformer": "2", "shape": "C1-C2-C3-O4 -64°; C2-C3-O4-C5 179°; C3-O4-C5-C6 0°", "energy_above_the_lowest_ev": 0.004}
{"conformer": "3", "shape": "C1-C2-C3-O4 180°; C2-C3-O4-C5 -180°; C3-O4-C5-C6 180°", "energy_above_the_lowest_ev": 0.006}
{"conformer": "4", "shape": "C1-C2-C3-O4 59°; C2-C3-O4-C5 78°; C3-O4-C5-C6 -177°", "energy_above_the_lowest_ev": 0.047}
{"conformer": "5", "shape": "C1-C2-C3-O4 -180°; C2-C3-O4-C5 -80°; C3-O4-C5-C6 179°", "energy_above_the_lowest_ev": 0.052}

CCOc1cccc(C(=O)O)c1

{"conformer": "1", "shape": "C1-C2-O3-C4 -179°; C2-O3-C4-C5 -180°; C7-C8-C9-O10 -179°; C8-C9-O11-H21 180°", "energy_above_the_lowest_ev": 0.000}
{"conformer": "2", "shape": "C1-C2-O3-C4 -180°; C2-O3-C4-C5 180°; C7-C8-C9-O10 1°; C8-C9-O11-H21 180°", "energy_above_the_lowest_ev": 0.015}
{"conformer": "3", "shape": "C1-C2-O3-C4 -180°; C2-O3-C4-C5 0°; C7-C8-C9-O10 0°; C8-C9-O11-H21 -180°", "energy_above_the_lowest_ev": 0.031}
{"conformer": "4", "shape": "C1-C2-O3-C4 180°; C2-O3-C4-C5 0°; C7-C8-C9-O10 -179°; C8-C9-O11-H21 180°", "energy_above_the_lowest_ev": 0.034}
{"conformer": "5", "shape": "C1-C2-O3-C4 -79°; C2-O3-C4-C5 178°; C7-C8-C9-O10 -178°; C8-C9-O11-H21 -180°", "energy_above_the_lowest_ev": 0.047}

CCOc1cccc(C(C)(C)C)c1

{"conformer": "1", "shape": "C1-C2-O3-C4 180°; C2-O3-C4-C5 0°; C7-C8-C9-C10 -59°", "energy_above_the_lowest_ev": 0.000}
{"conformer": "2", "shape": "C1-C2-O3-C4 180°; C2-O3-C4-C5 180°; C7-C8-C9-C10 0°", "energy_above_the_lowest_ev": 0.006}
{"conformer": "3", "shape": "C1-C2-O3-C4 -180°; C2-O3-C4-C5 0°; C7-C8-C9-C10 0°", "energy_above_the_lowest_ev": 0.007}
{"conformer": "4", "shape": "C1-C2-O3-C4 180°; C2-O3-C4-C5 -179°; C7-C8-C9-C10 180°", "energy_above_the_lowest_ev": 0.013}

CCOc1cccc(CC)c1

{"conformer": "1", "shape": "C1-C2-O3-C4 180°; C2-O3-C4-C5 -1°; C7-C8-C9-C10 -85°", "energy_above_the_lowest_ev": 0.000}
{"conformer": "2", "shape": "C1-C2-O3-C4 180°; C2-O3-C4-C5 -180°; C7-C8-C9-C10 -90°", "energy_above_the_lowest_ev": 0.003}
{"conformer": "3", "shape": "C1-C2-O3-C4 179°; C2-O3-C4-C5 1°; C7-C8-C9-C10 157°", "energy_above_the_lowest_ev": 0.034}